Reaction enthalpies from bond strengths, computed (gas phase, 298.15 K, bond dissociation enthalpies in kJ/mol, ±2 kJ/mol):

CC(=O)NCNCF + hydrogen sulfide, S → CC(=O)NCS + NCF
Broken: C-N in CC(=O)NCNCF 348.6, S-H in hydrogen sulfide, S 380.5
Formed: C-S in CC(=O)NCS 289.1, N-H in NCF 435.1
ΔH = 729.1 - 724.2 = 4.9 kJ/mol